Calculated bond dissociation enthalpies (gas phase, 298.15 K, from a machine-learned potential, ±0.02 eV)

**Nc1ccc(COCOCc2ccccc2)cc1**

bond: radicals formed; bond dissociation enthalpy (eV)
- C-O: [CH2]c1ccc(N)cc1 + [O]COCc1ccccc1; 3.122
- C-O: Nc1ccc(COC[O])cc1 + [CH2]c1ccccc1 (benzyl radical); 3.139
- C-H: Nc1ccc(COCO[CH]c2ccccc2)cc1 + [H] (hydrogen atom); 3.693
- C-H: Nc1ccc([CH]OCOCc2ccccc2)cc1 + [H] (hydrogen atom); 3.699
- C-O: [CH2]OCc1ccc(N)cc1 + [O]Cc1ccccc1; 3.884
- N-H: [NH]c1ccc(COCOCc2ccccc2)cc1 + [H] (hydrogen atom); 3.888
- C-O: Nc1ccc(C[O])cc1 + [CH2]OCc1ccccc1; 3.896
- C-H: Nc1ccc(CO[CH]OCc2ccccc2)cc1 + [H] (hydrogen atom); 4.219
- C-C: [CH2]OCOCc1ccc(N)cc1 + [c]1ccccc1 (phenyl radical); 4.376
- C-C: Nc1cc[c]cc1 + [CH2]OCOCc1ccccc1; 4.388
- C-N: [NH2] (amino radical) + [c]1ccc(COCOCc2ccccc2)cc1; 4.504
- C-H: Nc1ccc(COCOCc2[c]cccc2)cc1 + [H] (hydrogen atom); 4.839
- C-H: Nc1c[c]c(COCOCc2ccccc2)cc1 + [H] (hydrogen atom); 4.874
- C-H: Nc1ccc(COCOCc2c[c]ccc2)cc1 + [H] (hydrogen atom); 4.878
- C-H: Nc1ccc(COCOCc2cc[c]cc2)cc1 + [H] (hydrogen atom); 4.888
- C-H: Nc1[c]cc(COCOCc2ccccc2)cc1 + [H] (hydrogen atom); 4.902

**O=C(O)CCOCOCO**

- C-C: [CH2]C(=O)O + [CH2]OCOCO; 3.733
- C-O: [CH2]CC(=O)O + [O]COCO; 3.753
- C-O: [CH2]OCCC(=O)O + [O]CO; 3.880
- C-O: [O]COCCC(=O)O + [CH2]O; 3.897
- C-O: [O]CCC(=O)O + [CH2]OCO; 3.967
- C-C: O=[C]O + [CH2]COCOCO; 4.097
- C-H: O=C(O)C[CH]OCOCO + [H] (hydrogen atom); 4.145
- C-H: O=C(O)CCOCO[CH]O + [H] (hydrogen atom); 4.191
- C-H: O=C(O)[CH]COCOCO + [H] (hydrogen atom); 4.220
- C-H: O=C(O)CCO[CH]OCO + [H] (hydrogen atom); 4.238
- C-O: [CH2]OCOCCC(=O)O + [OH] (hydroxyl radical); 4.323
- O-H: [O]COCOCCC(=O)O + [H] (hydrogen atom); 4.620
- O-H: [O]C(=O)CCOCOCO + [H] (hydrogen atom); 4.809
- C-O: O=[C]CCOCOCO + [OH] (hydroxyl radical); 4.814

**O=C(O)CCOCOCOc1ccccc1**

- C-O: [CH2]OCOCCC(=O)O + [O]c1ccccc1 (phenoxy radical); 3.020
- C-C: [CH2]C(=O)O + [CH2]OCOCOc1ccccc1; 3.654
- C-O: [CH2]CC(=O)O + [O]COCOc1ccccc1; 3.691
- C-O: [O]COCCC(=O)O + [CH2]Oc1ccccc1; 3.825
- C-O: [CH2]OCCC(=O)O + [O]COc1ccccc1; 3.865
- C-O: [O]CCC(=O)O + [CH2]OCOc1ccccc1; 3.916
- C-C: O=[C]O + [CH2]COCOCOc1ccccc1; 4.064
- C-H: O=C(O)C[CH]OCOCOc1ccccc1 + [H] (hydrogen atom); 4.140
- C-H: O=C(O)CCOCO[CH]Oc1ccccc1 + [H] (hydrogen atom); 4.266
- C-H: O=C(O)[CH]COCOCOc1ccccc1 + [H] (hydrogen atom); 4.274
- C-H: O=C(O)CCO[CH]OCOc1ccccc1 + [H] (hydrogen atom); 4.290
- C-O: [O]COCOCCC(=O)O + [c]1ccccc1 (phenyl radical); 4.347
- O-H: [O]C(=O)CCOCOCOc1ccccc1 + [H] (hydrogen atom); 4.768
- C-O: O=[C]CCOCOCOc1ccccc1 + [OH] (hydroxyl radical); 4.769
- C-H: O=C(O)CCOCOCOc1c[c]ccc1 + [H] (hydrogen atom); 4.884
- C-H: O=C(O)CCOCOCOc1cc[c]cc1 + [H] (hydrogen atom); 4.924
- C-H: O=C(O)CCOCOCOc1[c]cccc1 + [H] (hydrogen atom); 4.970

**O=C(O)COCOCC1CCC1**

- C-O: [CH2]C(=O)O + [O]COCC1CCC1; 3.431
- C-O: [O]COCC(=O)O + [CH2]C1CCC1; 3.641
- C-C: O=[C]O + [CH2]OCOCC1CCC1; 3.816
- C-C: [CH2]OCOCC(=O)O + [CH]1CCC1; 3.845
- C-H: O=C(O)[CH]OCOCC1CCC1 + [H] (hydrogen atom); 3.848
- C-O: [CH2]OCC(=O)O + [O]CC1CCC1; 3.899
- C-O: [O]CC(=O)O + [CH2]OCC1CCC1; 3.917
- C-H: O=C(O)COCO[CH]C1CCC1 + [H] (hydrogen atom); 4.177
- C-H: O=C(O)CO[CH]OCC1CCC1 + [H] (hydrogen atom); 4.267
- C-H: O=C(O)COCOCC1C[CH]C1 + [H] (hydrogen atom); 4.328
- C-H: O=C(O)COCOC[C]1CCC1 + [H] (hydrogen atom); 4.332
- C-H: O=C(O)COCOCC1[CH]CC1 + [H] (hydrogen atom); 4.354
- C-O: O=[C]COCOCC1CCC1 + [OH] (hydroxyl radical); 4.704
- O-H: [O]C(=O)COCOCC1CCC1 + [H] (hydrogen atom); 4.780

**O=CCOCOCc1ccccc1**

- C-O: [O]COCC=O + [CH2]c1ccccc1 (benzyl radical); 3.142
- C-O: [CH2]C=O + [O]COCc1ccccc1; 3.316
- C-C: [CH]=O (formyl radical) + [CH2]OCOCc1ccccc1; 3.449
- C-H: O=C[CH]OCOCc1ccccc1 + [H] (hydrogen atom); 3.648
- C-H: O=CCOCO[CH]c1ccccc1 + [H] (hydrogen atom); 3.659
- C-H: O=[C]COCOCc1ccccc1 + [H] (hydrogen atom); 3.873
- C-O: [CH2]OCC=O + [O]Cc1ccccc1; 3.899
- C-O: [O]CC=O + [CH2]OCc1ccccc1; 3.906
- C-H: O=CCO[CH]OCc1ccccc1 + [H] (hydrogen atom); 4.199
- C-C: [CH2]OCOCC=O + [c]1ccccc1 (phenyl radical); 4.372
- C-H: O=CCOCOCc1c[c]ccc1 + [H] (hydrogen atom); 4.893
- C-H: O=CCOCOCc1[c]cccc1 + [H] (hydrogen atom); 4.900
- C-H: O=CCOCOCc1cc[c]cc1 + [H] (hydrogen atom); 4.905

**OB(O)COCOCc1ccncc1**

- C-O: [O]COCB(O)O + [CH2]c1ccncc1; 3.122
- C-O: [CH2]B(O)O + [O]COCc1ccncc1; 3.453
- C-H: OB(O)COCO[CH]c1ccncc1 + [H] (hydrogen atom); 3.578
- C-O: [O]CB(O)O + [CH2]OCc1ccncc1; 3.739
- C-O: [CH2]OCB(O)O + [O]Cc1ccncc1; 3.816
- C-H: OB(O)[CH]OCOCc1ccncc1 + [H] (hydrogen atom); 3.824
- C-H: OB(O)CO[CH]OCc1ccncc1 + [H] (hydrogen atom); 4.144
- C-C: [CH2]OCOCB(O)O + [c]1ccncc1; 4.265
- C-B: O[B]O + [CH2]OCOCc1ccncc1; 4.344
- C-H: OB(O)COCOCc1c[c]ncc1 + [H] (hydrogen atom); 4.607
- C-H: OB(O)COCOCc1[c]cncc1 + [H] (hydrogen atom); 4.858
- O-H: [O]B(O)COCOCc1ccncc1 + [H] (hydrogen atom); 5.121
- B-O: [OH] (hydroxyl radical) + O[B]COCOCc1ccncc1; 6.604

**OCCCOCOCC1CCC1**

- C-O: [O]COCCCO + [CH2]C1CCC1; 3.661
- C-O: [CH2]CCO + [O]COCC1CCC1; 3.765
- C-C: [CH2]OCOCCCO + [CH]1CCC1; 3.824
- C-O: [CH2]OCCCO + [O]CC1CCC1; 3.831
- C-C: [CH2]O + [CH2]COCOCC1CCC1; 3.843
- C-C: [CH2]CO + [CH2]OCOCC1CCC1; 3.848
- C-O: [O]CCCO + [CH2]OCC1CCC1; 3.875
- C-H: O[CH]CCOCOCC1CCC1 + [H] (hydrogen atom); 4.129
- C-H: OCC[CH]OCOCC1CCC1 + [H] (hydrogen atom); 4.146
- C-H: OCCCOCO[CH]C1CCC1 + [H] (hydrogen atom); 4.179
- C-O: [OH] (hydroxyl radical) + [CH2]CCOCOCC1CCC1; 4.190
- C-H: OCCCO[CH]OCC1CCC1 + [H] (hydrogen atom); 4.225
- C-H: OCCCOCOC[C]1CCC1 + [H] (hydrogen atom); 4.246
- C-H: OCCCOCOCC1C[CH]C1 + [H] (hydrogen atom); 4.348
- C-H: OCCCOCOCC1[CH]CC1 + [H] (hydrogen atom); 4.350
- C-H: OC[CH]COCOCC1CCC1 + [H] (hydrogen atom); 4.386
- O-H: [O]CCCOCOCC1CCC1 + [H] (hydrogen atom); 4.613

**OCCOCOCc1ccc(F)cc1**

- C-O: [O]COCCO + [CH2]c1ccc(F)cc1; 3.156
- C-C: [CH2]O + [CH2]OCOCc1ccc(F)cc1; 3.716
- C-O: [CH2]CO + [O]COCc1ccc(F)cc1; 3.760
- C-H: OCCOCO[CH]c1ccc(F)cc1 + [H] (hydrogen atom); 3.847
- C-O: [CH2]OCCO + [O]Cc1ccc(F)cc1; 3.877
- C-O: [O]CCO + [CH2]OCc1ccc(F)cc1; 3.897
- C-H: O[CH]COCOCc1ccc(F)cc1 + [H] (hydrogen atom); 4.024
- C-O: [OH] (hydroxyl radical) + [CH2]COCOCc1ccc(F)cc1; 4.156
- C-H: OC[CH]OCOCc1ccc(F)cc1 + [H] (hydrogen atom); 4.195
- C-H: OCCO[CH]OCc1ccc(F)cc1 + [H] (hydrogen atom); 4.265
- C-C: [CH2]OCOCCO + Fc1cc[c]cc1; 4.366
- O-H: [O]CCOCOCc1ccc(F)cc1 + [H] (hydrogen atom); 4.619
- C-H: OCCOCOCc1[c]cc(F)cc1 + [H] (hydrogen atom); 4.894
- C-H: OCCOCOCc1c[c]c(F)cc1 + [H] (hydrogen atom); 4.969
- C-F: OCCOCOCc1cc[c]cc1 + [F] (fluorine atom); 5.490